**Conformers (computed, gas phase, atoms numbered as in the SMILES, hydrogens last, ±0.1 kcal/mol)**

**O/N=C(\Cc1cccs1)OC(F)(F)F**

conformer: shape | ΔE (kcal/mol)
1: H15-O1-N2-C3 -180°; N2-C3-C4-C5 95°; C3-C4-C5-C6 99°; N2-C3-O10-C11 -10°; C3-O10-C11-F12 66° | 0.00
2: H15-O1-N2-C3 -178°; N2-C3-C4-C5 -94°; C3-C4-C5-C6 98°; N2-C3-O10-C11 9°; C3-O10-C11-F12 177° | 0.21
3: H15-O1-N2-C3 -177°; N2-C3-C4-C5 -95°; C3-C4-C5-C6 68°; N2-C3-O10-C11 7°; C3-O10-C11-F12 177° | 0.36
4: H15-O1-N2-C3 -180°; N2-C3-C4-C5 92°; C3-C4-C5-C6 27°; N2-C3-O10-C11 -7°; C3-O10-C11-F12 64° | 1.10

**O/N=C(\Cc1cccs1)c1ccco1**

1: H15-O1-N2-C3 180°; N2-C3-C4-C5 94°; C3-C4-C5-C6 101°; N2-C3-C10-C11 -10° | 0.00
2: H15-O1-N2-C3 -178°; N2-C3-C4-C5 -92°; C3-C4-C5-C6 96°; N2-C3-C10-C11 11° | 0.11
3: H15-O1-N2-C3 -179°; N2-C3-C4-C5 -91°; C3-C4-C5-C6 99°; N2-C3-C10-C11 5° | 0.16
4: H15-O1-N2-C3 179°; N2-C3-C4-C5 86°; C3-C4-C5-C6 -106°; N2-C3-C10-C11 178° | 0.87

**O/N=C(\Cc1ccncc1)Oc1ccccc1**

1: H18-O1-N2-C3 177°; N2-C3-C4-C5 96°; C3-C4-C5-C6 89°; N2-C3-O11-C12 -10°; C3-O11-C12-C13 -81° | 0.00
2: H18-O1-N2-C3 178°; N2-C3-C4-C5 95°; C3-C4-C5-C6 91°; N2-C3-O11-C12 -8°; C3-O11-C12-C13 104° | 0.00
3: H18-O1-N2-C3 177°; N2-C3-C4-C5 99°; C3-C4-C5-C6 101°; N2-C3-O11-C12 -5°; C3-O11-C12-C13 -82° | 0.03
4: H18-O1-N2-C3 -178°; N2-C3-C4-C5 -94°; C3-C4-C5-C6 98°; N2-C3-O11-C12 11°; C3-O11-C12-C13 -109° | 0.03

**O/N=C(\Cc1ccncc1)c1ccc(F)cc1**

1: H18-O1-N2-C3 178°; N2-C3-C4-C5 94°; C3-C4-C5-C6 -37°; N2-C3-C11-C12 19° | 0.00
2: H18-O1-N2-C3 -178°; N2-C3-C4-C5 -96°; C3-C4-C5-C6 39°; N2-C3-C11-C12 -18° | 0.00

**O/N=C(/Cc1ccncc1)c1ccccc1**

1: H17-O1-N2-C3 -177°; N2-C3-C4-C5 112°; C3-C4-C5-C6 98°; N2-C3-C11-C12 127° | 0.00
2: H17-O1-N2-C3 -176°; N2-C3-C4-C5 111°; C3-C4-C5-C6 108°; N2-C3-C11-C12 127° | 0.00
3: H17-O1-N2-C3 176°; N2-C3-C4-C5 -118°; C3-C4-C5-C6 53°; N2-C3-C11-C12 45° | 0.12
4: H17-O1-N2-C3 179°; N2-C3-C4-C5 107°; C3-C4-C5-C6 122°; N2-C3-C11-C12 60° | 0.41

**O/N=C(\Cc1ccncc1)c1ccccc1**

1: H17-O1-N2-C3 -178°; N2-C3-C4-C5 -95°; C3-C4-C5-C6 39°; N2-C3-C11-C12 161° | 0.00
2: H17-O1-N2-C3 178°; N2-C3-C4-C5 94°; C3-C4-C5-C6 -35°; N2-C3-C11-C12 20° | 0.00
3: H17-O1-N2-C3 178°; N2-C3-C4-C5 94°; C3-C4-C5-C6 142°; N2-C3-C11-C12 -162° | 0.03
4: H17-O1-N2-C3 178°; N2-C3-C4-C5 97°; C3-C4-C5-C6 -37°; N2-C3-C11-C12 -167° | 0.05